Geometry of C=C[C@H]1N[C@H](Oc2conn2)[C@](F)(P(C)C)[C@H](S(N)(=O)=O)[C@@H]1OC, C12H20FN4O5PS (computed, isolated molecules, Å, at the energy minimum)

Rotational constants (GHz): 0.299, 0.186, 0.168

44
C=C[C@H]1N[C@H](Oc2conn2)[C@](F)(P(C)C)[C@H](S(N)(=O)=O)[C@@H]1OC
C -0.010 -0.841 -0.494
H -2.120 1.828 3.090
C 0.794 -3.238 -1.703
H -1.109 -1.449 -3.070
O -1.899 2.237 0.641
H 1.246 -3.729 -2.565
H -0.950 -1.407 2.069
N -0.396 3.042 -1.603
H 1.321 -3.593 -0.818
H 0.869 -2.172 0.958
H -0.258 -3.510 -1.645
N 4.417 -2.479 0.335
C -1.752 0.071 4.170
H 0.075 3.473 -2.388
N -0.185 -0.748 1.991
H -1.211 -0.861 4.254
H -2.419 0.338 4.977
O 1.451 1.488 -2.014
O 5.025 -1.260 -0.002
H -2.298 0.220 0.607
H -3.021 2.123 -1.110
P 1.073 -1.434 -1.918
H -0.087 -0.062 -3.557
C -1.588 0.887 3.130
C -0.692 0.620 1.958
F -1.196 -1.622 -0.467
H 0.265 -1.677 -4.163
C -1.440 0.899 0.649
C -0.095 -1.119 -3.299
H -0.696 3.708 -0.905
H 0.165 1.295 2.005
C 0.637 -1.111 0.877
O 1.173 2.416 0.270
C -3.122 2.391 -0.056
C -0.574 0.592 -0.593
H -3.400 3.439 0.017
H -1.203 0.610 -1.484
C 2.978 -0.903 0.616
N 3.228 -2.243 0.699
S 0.609 1.916 -0.940
H 4.369 0.712 -0.058
C 4.107 -0.303 0.172
O 1.821 -0.324 0.967
H -3.904 1.780 0.401